**Geometry and vibrations (computed, isolated molecules, Å, at the energy minimum)**

COC(=O)[C@@H]1CC[C@@]2(C)NCC[C@@H]2[C@H](NC(C)=O)C1, C14H24N2O3

Harmonic vibrations (cm^-1): 27, 44, 50, 55, 61, 73, 90, 104, 152, 164, 184, 199, 210, 220, 228, 258, 286, 298, 316, 333, 374, 379, 408, 442, 464, 475, 502, 540, 595, 603, 641, 671, 691, 702, 733, 771, 819, 826, 852, 878, 890, 906, 946, 960, 966, 980, 984, 1015, 1035, 1044, 1059, 1068, 1074, 1083, 1102, 1116, 1118, 1144, 1160, 1168, 1186, 1189, 1210, 1227, 1248, 1258, 1274, 1283, 1294, 1300, 1311, 1325, 1341, 1344, 1359, 1369, 1374, 1390, 1396, 1403, 1407, 1416, 1428, 1478, 1478, 1479, 1487, 1490, 1495, 1496, 1496, 1503, 1507, 1509, 1513, 1526, 1548, 1744, 1791, 3003, 3012, 3033, 3040, 3046, 3054, 3056, 3060, 3065, 3066, 3072, 3077, 3082, 3096, 3106, 3117, 3125, 3129, 3133, 3148, 3154, 3181, 3492, 3648
Zero-point energy: 10.316 eV
Entropy at 298.15 K (vibrations below 60 cm^-1 counted as 60): 606.7 J/(mol K)
Rotational constants (GHz): 0.512, 0.249, 0.190

43
COC(=O)[C@@H]1CC[C@@]2(C)NCC[C@@H]2[C@H](NC(C)=O)C1
C 4.1468 -0.8364 -3.6881
O 3.4807 -0.6009 -2.4423
C 2.1431 -0.5117 -2.5354
O 1.5454 -0.5975 -3.5785
C 1.5054 -0.3512 -1.1758
C 1.3045 -1.7736 -0.6180
C 1.0363 -1.8621 0.8789
C -0.1588 -1.0875 1.4231
C -1.4757 -1.6077 0.8523
N -0.1977 -1.2997 2.8810
C -0.9272 -0.1549 3.4425
C -0.7103 1.0416 2.4926
C 0.0221 0.4433 1.2768
C -0.3221 1.1253 -0.0576
N -1.7402 1.3812 -0.2435
C -2.2980 2.6060 -0.0500
C -3.7802 2.6913 -0.3238
O -1.6599 3.5674 0.3438
C 0.1947 0.4220 -1.3206
H 5.2027 -0.8838 -3.4495
H 3.9449 -0.0256 -4.3828
H 3.8081 -1.7715 -4.1263
H 2.2168 0.1864 -0.5454
H 0.4967 -2.2448 -1.1832
H 2.2052 -2.3564 -0.8204
H 1.9267 -1.5054 1.4086
H 0.9111 -2.9137 1.1484
H -2.3246 -1.0700 1.2752
H -1.5825 -2.6603 1.1106
H -1.5196 -1.5152 -0.2320
H 0.7568 -1.2646 3.2217
H -1.9858 -0.4058 3.5057
H -0.5817 0.0362 4.4559
H -1.6584 1.4896 2.2037
H -0.1156 1.8282 2.9531
H 1.0936 0.6161 1.4227
H 0.1243 2.1189 -0.0064
H -2.3228 0.6424 -0.5939
H -4.3005 2.7925 0.6271
H -4.1696 1.8217 -0.8495
H -3.9736 3.5873 -0.9069
H 0.2980 1.1771 -2.0999
H -0.5592 -0.2740 -1.6939

COC(=O)[C@@H]1CC[C@@]2(C)NCC[C@H]2[C@@H](NC(C)=O)C1, C14H24N2O3

Harmonic vibrations (cm^-1): 32, 48, 54, 68, 80, 86, 101, 136, 155, 161, 192, 213, 228, 244, 262, 276, 289, 302, 335, 343, 364, 382, 407, 414, 450, 482, 526, 544, 584, 610, 631, 647, 665, 686, 770, 800, 830, 843, 847, 869, 887, 898, 932, 937, 973, 985, 994, 997, 1012, 1020, 1050, 1059, 1061, 1062, 1103, 1124, 1128, 1149, 1161, 1178, 1187, 1203, 1218, 1229, 1240, 1250, 1259, 1265, 1273, 1290, 1318, 1329, 1340, 1355, 1369, 1371, 1376, 1394, 1403, 1405, 1408, 1417, 1440, 1458, 1478, 1480, 1488, 1489, 1494, 1495, 1498, 1503, 1506, 1507, 1512, 1524, 1544, 1735, 1784, 3031, 3032, 3034, 3038, 3043, 3045, 3054, 3056, 3062, 3069, 3070, 3079, 3088, 3098, 3104, 3108, 3116, 3127, 3141, 3147, 3159, 3181, 3519, 3651
Zero-point energy: 10.325 eV
Entropy at 298.15 K (vibrations below 60 cm^-1 counted as 60): 593.3 J/(mol K)
Rotational constants (GHz): 0.514, 0.321, 0.230

43
COC(=O)[C@@H]1CC[C@@]2(C)NCC[C@H]2[C@@H](NC(C)=O)C1
C 1.2219 0.0235 -4.3343
O 1.0724 0.8960 -3.2063
C 1.6409 0.4532 -2.0801
O 2.3338 -0.5330 -2.0215
C 1.2858 1.3509 -0.9117
C 2.2432 1.1576 0.2611
C 2.0946 -0.1128 1.0985
C 0.8882 -0.2380 2.0344
C 1.1862 -1.3850 3.0021
N 0.7002 0.9857 2.8327
C -0.6761 0.9231 3.3193
C -1.5054 0.2925 2.1869
C -0.4921 -0.5339 1.3598
C -0.5736 -0.2573 -0.1416
N -1.9209 -0.5950 -0.5837
C -2.1754 -0.9828 -1.8572
C -3.6167 -1.2937 -2.1779
O -1.2914 -1.0881 -2.6935
C -0.1997 1.1692 -0.5739
H 0.7166 0.5225 -5.1531
H 2.2751 -0.1202 -4.5605
H 0.7492 -0.9295 -4.1184
H 1.4006 2.3729 -1.2803
H 2.1773 2.0372 0.9066
H 3.2593 1.1632 -0.1356
H 2.1255 -0.9835 0.4426
H 2.9811 -0.1770 1.7330
H 0.3443 -1.5786 3.6671
H 1.3877 -2.3010 2.4459
H 2.0552 -1.1385 3.6098
H 0.7787 1.7886 2.2209
H -0.7102 0.3007 4.2127
H -1.0230 1.9156 3.5995
H -2.3252 -0.3158 2.5691
H -1.9439 1.0838 1.5746
H -0.7067 -1.5984 1.4749
H 0.0849 -0.9539 -0.6633
H -2.6884 -0.4810 0.0532
H -3.9077 -0.7205 -3.0545
H -3.6931 -2.3494 -2.4293
H -4.2958 -1.0721 -1.3572
H -0.7748 1.4107 -1.4665
H -0.4827 1.8922 0.1958

COC(=O)[C@@H]1CC[C@@]2(C)NCC[C@H]2[C@H](NC(C)=O)C1, C14H24N2O3

Harmonic vibrations (cm^-1): 25, 36, 48, 52, 56, 69, 83, 108, 155, 167, 205, 214, 226, 230, 252, 263, 286, 308, 326, 342, 353, 378, 388, 405, 455, 479, 497, 522, 552, 579, 622, 630, 668, 723, 753, 783, 818, 844, 865, 876, 915, 924, 947, 958, 971, 980, 1003, 1014, 1031, 1043, 1058, 1062, 1073, 1079, 1105, 1115, 1143, 1148, 1165, 1172, 1180, 1186, 1204, 1220, 1235, 1243, 1250, 1278, 1292, 1300, 1326, 1332, 1339, 1347, 1355, 1362, 1386, 1395, 1397, 1403, 1408, 1412, 1425, 1476, 1479, 1479, 1483, 1488, 1492, 1493, 1496, 1497, 1502, 1508, 1512, 1516, 1542, 1736, 1789, 2992, 3012, 3029, 3033, 3038, 3041, 3042, 3051, 3055, 3056, 3064, 3064, 3089, 3094, 3104, 3111, 3113, 3120, 3140, 3146, 3148, 3178, 3489, 3647
Zero-point energy: 10.301 eV
Entropy at 298.15 K (vibrations below 60 cm^-1 counted as 60): 605.9 J/(mol K)
Rotational constants (GHz): 0.423, 0.287, 0.190

43
COC(=O)[C@@H]1CC[C@@]2(C)NCC[C@H]2[C@H](NC(C)=O)C1
C 2.1813 2.5594 -4.2728
O 1.1685 1.9649 -3.4541
C 1.6231 1.4280 -2.3089
O 2.7873 1.4295 -1.9956
C 0.4934 0.8845 -1.4684
C -0.1212 2.0632 -0.7050
C -1.2861 1.6887 0.2053
C -0.9546 1.0391 1.5520
C 0.0656 1.8728 2.3217
N -2.2109 1.0380 2.3407
C -2.2132 -0.2004 3.1168
C -1.6014 -1.2431 2.1911
C -0.4786 -0.4583 1.4999
C -0.1207 -1.0110 0.1269
N 0.2473 -2.4107 0.2918
C 0.2146 -3.2731 -0.7552
C 0.6949 -4.6752 -0.4726
O -0.1828 -2.9344 -1.8586
C 1.0022 -0.2470 -0.5857
H 2.6624 3.3779 -3.7434
H 2.9317 1.8206 -4.5406
H 1.6670 2.9220 -5.1553
H -0.2605 0.4844 -2.1510
H -0.4776 2.7878 -1.4388
H 0.6600 2.5625 -0.1281
H -1.8308 2.6039 0.4513
H -1.9867 1.0502 -0.3430
H 1.0625 1.7957 1.8875
H -0.2362 2.9196 2.3381
H 0.1215 1.5210 3.3522
H -2.9902 0.9972 1.6927
H -1.5898 -0.0674 4.0040
H -3.2205 -0.4382 3.4518
H -2.3404 -1.5601 1.4499
H -1.2463 -2.1334 2.7097
H 0.4257 -0.5296 2.1166
H -1.0048 -1.0140 -0.5150
H 0.6500 -2.7117 1.1608
H 1.5758 -4.8674 -1.0814
H 0.9394 -4.8418 0.5745
H -0.0798 -5.3736 -0.7787
H 1.5330 -0.9532 -1.2227
H 1.7259 0.1328 0.1395

CCO[C@@H]1CCCC[C@@H]1OC(F)(F)F, C9H15F3O2

Harmonic vibrations (cm^-1): 31, 43, 66, 88, 104, 134, 177, 210, 247, 256, 287, 323, 342, 371, 438, 449, 476, 498, 569, 622, 657, 670, 691, 804, 824, 834, 863, 894, 904, 931, 938, 999, 1026, 1051, 1090, 1097, 1104, 1126, 1157, 1171, 1178, 1185, 1191, 1228, 1268, 1276, 1290, 1307, 1311, 1346, 1352, 1369, 1380, 1393, 1397, 1404, 1414, 1427, 1451, 1486, 1491, 1493, 1498, 1509, 1510, 1533, 2996, 3021, 3024, 3032, 3035, 3046, 3050, 3059, 3063, 3086, 3086, 3096, 3114, 3130, 3137
Zero-point energy: 6.585 eV
Entropy at 298.15 K (vibrations below 60 cm^-1 counted as 60): 490.7 J/(mol K)
Rotational constants (GHz): 0.847, 0.541, 0.395

29
CCO[C@@H]1CCCC[C@@H]1OC(F)(F)F
C -1.1846 -1.1498 -2.9801
C -1.0302 0.0506 -2.0797
O -0.3783 -0.3756 -0.8970
C -0.2094 0.6542 0.0544
C 1.0574 1.4687 -0.2117
C 2.3021 0.5921 -0.1388
C 2.3906 -0.1060 1.2137
C 1.1231 -0.9039 1.5055
C -0.0910 -0.0023 1.4236
O -1.2194 -0.8419 1.7531
C -2.4205 -0.2771 1.8546
F -2.3988 0.8904 2.5152
F -3.2219 -1.1047 2.5063
F -2.9904 -0.0242 0.6662
H -1.7673 -1.9206 -2.4804
H -0.2099 -1.5624 -3.2332
H -1.6930 -0.8685 -3.9011
H -0.4462 0.8319 -2.5780
H -2.0070 0.4731 -1.8220
H -1.0804 1.3167 0.0360
H 1.1189 2.2713 0.5290
H 0.9745 1.9481 -1.1875
H 3.1936 1.1951 -0.3131
H 2.2554 -0.1567 -0.9313
H 3.2561 -0.7676 1.2463
H 2.5362 0.6436 1.9975
H 1.1617 -1.3529 2.4974
H 1.0017 -1.7061 0.7774
H -0.0232 0.7847 2.1775

O=[N+]([O-])[C@@H]1CCN(C(F)(F)F)C1, C5H7F3N2O2

Harmonic vibrations (cm^-1): 22, 32, 70, 126, 187, 247, 272, 308, 356, 428, 453, 462, 603, 608, 651, 693, 728, 750, 825, 877, 914, 977, 994, 1024, 1052, 1102, 1110, 1162, 1181, 1231, 1250, 1258, 1290, 1323, 1334, 1347, 1373, 1381, 1403, 1419, 1482, 1514, 1531, 1618, 3032, 3035, 3091, 3142, 3143, 3153, 3166
Zero-point energy: 3.765 eV
Entropy at 298.15 K (vibrations below 60 cm^-1 counted as 60): 428.2 J/(mol K)
Rotational constants (GHz): 2.087, 0.529, 0.505

19
O=[N+]([O-])[C@@H]1CCN(C(F)(F)F)C1
O -0.5313 1.3917 -2.2061
N 0.3863 0.5925 -2.3152
O 1.1863 0.5551 -3.2354
C 0.5510 -0.4142 -1.2159
C -0.7934 -1.0605 -0.8551
C -1.1758 -0.4180 0.4694
N 0.1427 -0.2545 1.0908
C 0.1591 0.4334 2.3081
F 1.4014 0.5052 2.7844
F -0.6082 -0.1845 3.2029
F -0.2929 1.7047 2.2307
C 1.0169 0.3083 0.0582
H 1.2814 -1.1189 -1.5935
H -0.6349 -2.1275 -0.7167
H -1.5380 -0.9098 -1.6314
H -1.8086 -1.0486 1.0861
H -1.6645 0.5465 0.3052
H 2.0591 0.1135 0.2896
H 0.8636 1.3855 -0.0561

COc1c(C)ncc2c1[C@@H](N)C2, C9H12N2O

Harmonic vibrations (cm^-1): 70, 102, 126, 129, 175, 194, 221, 271, 297, 320, 326, 410, 444, 474, 543, 577, 587, 607, 671, 759, 772, 830, 877, 907, 928, 1003, 1011, 1028, 1060, 1082, 1101, 1134, 1185, 1188, 1214, 1221, 1232, 1253, 1256, 1301, 1342, 1407, 1418, 1434, 1472, 1480, 1487, 1490, 1497, 1510, 1521, 1633, 1640, 1657, 3030, 3045, 3057, 3073, 3107, 3112, 3114, 3158, 3162, 3186, 3490, 3581
Zero-point energy: 5.455 eV
Entropy at 298.15 K (vibrations below 60 cm^-1 counted as 60): 436.1 J/(mol K)
Rotational constants (GHz): 1.322, 0.935, 0.576

24
COc1c(C)ncc2c1[C@@H](N)C2
C -0.0509 -0.8907 -2.4120
O -0.3145 0.4316 -1.9561
C -0.3290 0.5907 -0.6142
C -0.7642 1.8485 -0.1297
C -1.1648 2.9044 -1.1150
N -0.8491 2.1481 1.1660
C -0.5114 1.2387 2.0996
C -0.0616 0.0031 1.6995
C 0.0318 -0.3306 0.3510
C 0.5333 -1.7412 0.6472
N 1.8221 -2.0792 0.0801
C 0.4364 -1.3462 2.1767
H 0.9104 -1.2500 -2.0483
H -0.8385 -1.5686 -2.0785
H -0.0517 -0.8395 -3.4955
H -0.3478 3.1279 -1.8007
H -1.4467 3.8030 -0.5753
H -2.0035 2.5655 -1.7232
H -0.6113 1.5443 3.1320
H -0.1777 -2.5218 0.3769
H 2.1362 -2.9767 0.4257
H 2.5130 -1.3916 0.3556
H 1.4066 -1.3366 2.6723
H -0.2671 -1.9331 2.7662